**Calculated enthalpies of homolysis of Cc1c(C(N)=O)cccc1-c1ccccc1 (gas phase, 298.15 K, from a machine-learned potential, ±0.6 kcal/mol)**

bond	radicals formed	enthalpy of homolysis (kcal/mol)
C-C	Cc1[c]cccc1C(N)=O + phenyl radical ([c]1ccccc1)	115.9
C-H	Cc1c(C(N)=O)c[c]cc1-c1ccccc1 + hydrogen atom ([H])	113.0
C-H	Cc1c(C(N)=O)cccc1-c1cc[c]cc1 + hydrogen atom ([H])	112.9
C-H	Cc1c(C(N)=O)cccc1-c1[c]cccc1 + hydrogen atom ([H])	112.8
C-H	Cc1c(-c2ccccc2)[c]ccc1C(N)=O + hydrogen atom ([H])	112.8
C-H	Cc1c(C(N)=O)cccc1-c1c[c]ccc1 + hydrogen atom ([H])	112.6
C-H	Cc1c(C(N)=O)[c]ccc1-c1ccccc1 + hydrogen atom ([H])	111.6
N-H	Cc1c(C([NH])=O)cccc1-c1ccccc1 + hydrogen atom ([H])	110.7
C-C	Cc1[c]cccc1-c1ccccc1 + N[C]=O	98.4
C-C	methyl radical ([CH3]) + NC(=O)c1[c]c(-c2ccccc2)ccc1	98.1
C-N	Cc1c([C]=O)cccc1-c1ccccc1 + amino radical ([NH2])	97.0
C-H	[CH2]c1c(C(N)=O)cccc1-c1ccccc1 + hydrogen atom ([H])	89.7